Distorted molecules, computed positions (Å) and forces (eV/Å, ±0.009). Atoms in the order of the SMILES, hydrogens last

CCCC(=C=O)c1ccc(N)cc1

Energy above the relaxed shape: 1.712 eV

atom x y z Fx Fy Fz
C1 -2.989 -0.085 -1.749 4.170 -3.656 0.329
C2 -2.595 0.325 -0.333 -2.062 0.135 1.963
C3 -2.058 -0.809 0.635 -1.019 0.064 -1.588
C4 -0.699 -1.320 0.032 -2.648 3.183 3.196
C5 -0.701 -2.502 -0.390 0.535 -8.052 -3.369
O6 -0.667 -3.639 -0.854 -0.308 4.256 1.742
C7 0.465 -0.560 0.314 2.718 3.568 -0.142
C8 0.513 0.708 1.051 -2.210 -2.842 0.012
C9 1.650 1.387 1.278 1.221 2.787 -0.063
C10 2.840 1.114 0.591 -1.266 -2.528 -0.022
N11 3.946 1.850 0.666 0.482 4.043 2.356
C12 2.881 -0.052 -0.161 -1.927 -1.157 -1.048
C13 1.672 -0.799 -0.348 1.092 -0.522 0.164
H14 -3.652 -0.980 -1.829 0.174 1.033 0.217
H15 -1.966 -0.450 -2.280 -2.181 0.646 1.002
H16 -3.256 0.734 -2.301 -1.247 1.883 -1.344
H17 -3.580 0.711 0.159 1.695 -0.356 -0.559
H18 -1.870 1.141 -0.322 -0.181 0.027 -0.252
H19 -1.957 -0.433 1.696 0.073 -0.540 -1.259
H20 -2.875 -1.598 0.588 1.256 0.599 0.342
H21 -0.371 1.070 1.564 -0.060 -0.127 -0.122
H22 1.597 2.367 1.828 0.032 -1.173 -0.386
H23 3.997 2.481 1.510 -0.059 -1.013 -1.531
H24 4.765 1.346 0.573 1.826 -0.954 -0.311
H25 3.743 -0.383 -0.756 -0.253 0.434 0.474
H26 1.709 -1.665 -1.019 0.149 0.263 0.197

O=C(C(=O)c1cccs1)c1ccc([N+](=O)[O-])cc1

Energy above the relaxed shape: 0.562 eV

atom x y z Fx Fy Fz
O1 -1.259 1.831 0.489 -0.060 0.012 0.028
C2 -0.780 0.910 -0.137 0.003 -0.037 -0.015
C3 -0.079 1.201 -1.467 -0.013 -0.036 -0.048
O4 -0.393 0.557 -2.453 0.013 0.030 0.040
C5 0.908 2.270 -1.488 -0.100 -0.050 0.194
C6 1.358 3.063 -0.454 -1.402 -0.214 3.635
C7 2.362 3.965 -0.868 0.012 0.062 0.147
C8 2.650 3.836 -2.204 -0.029 -0.017 0.025
S9 1.716 2.631 -2.963 0.002 0.006 0.001
C10 -0.894 -0.505 0.317 0.016 0.000 -0.017
C11 -0.228 -1.550 -0.326 0.020 0.001 -0.018
C12 -0.324 -2.844 0.170 -0.011 0.014 0.004
C13 -1.096 -3.062 1.298 -0.005 0.008 0.011
N14 -1.203 -4.433 1.824 -0.029 0.037 0.034
O15 -0.583 -5.309 1.244 0.021 -0.039 -0.021
O16 -1.905 -4.605 2.809 0.010 0.000 -0.014
C17 -1.773 -2.044 1.955 0.001 0.007 -0.019
C18 -1.662 -0.756 1.456 0.003 -0.045 0.006
H19 0.886 2.990 0.748 1.567 0.242 -3.997
H20 2.848 4.675 -0.219 -0.003 -0.002 -0.008
H21 3.368 4.399 -2.777 0.001 0.002 0.008
H22 0.355 -1.363 -1.215 -0.015 0.000 0.020
H23 0.180 -3.671 -0.303 -0.001 0.001 0.000
H24 -2.363 -2.269 2.829 0.003 -0.001 0.001
H25 -2.165 0.068 1.939 -0.007 0.020 0.008

O/C(=C/c1ccc(Cl)cc1)CC(F)F

Energy above the relaxed shape: 2.763 eV

atom x y z Fx Fy Fz
O1 2.634 1.743 -0.276 6.748 3.832 -1.214
C2 1.533 1.211 -0.080 -5.298 -4.365 -0.349
C3 0.832 0.660 -1.100 -2.526 -1.054 0.046
C4 -0.502 -0.159 -1.057 9.297 -1.747 9.356
C5 -0.676 -1.142 0.076 0.615 2.489 -4.250
C6 -1.837 -1.798 0.073 0.200 -2.188 3.109
C7 -2.875 -1.459 -0.688 -1.487 2.285 -5.148
Cl8 -4.295 -2.329 -0.687 -1.789 -1.202 0.508
C9 -2.723 -0.552 -1.784 -0.943 -0.288 2.060
C10 -1.486 0.102 -1.746 -7.430 4.293 -9.188
C11 1.249 1.178 1.375 -2.431 -0.416 0.974
C12 2.184 0.316 2.237 2.886 2.603 -1.866
F13 1.935 0.509 3.541 -0.663 -0.847 0.255
F14 2.115 -0.984 1.833 -0.290 0.419 0.860
H15 2.926 1.810 -1.200 -0.473 -0.235 0.486
H16 1.121 0.868 -2.125 0.375 0.104 0.061
H17 0.144 -1.439 0.622 1.527 -0.501 1.224
H18 -2.028 -2.645 0.728 0.293 0.189 0.243
H19 -3.572 -0.240 -2.477 1.394 -0.664 1.152
H20 -1.414 0.925 -2.575 0.168 -1.390 1.513
H21 0.224 0.784 1.616 0.767 0.331 -0.582
H22 1.187 2.254 1.626 0.611 -0.629 0.665
H23 3.271 0.691 2.094 -1.554 -1.020 0.084